Computed conformers (isolated molecules, atoms numbered as in the SMILES, hydrogens last, ±0.1 kcal/mol)

O=C(O)[C@@]1(NO)CCNc2nccnc2C1

conformer: shape | ΔE (kcal/mol)
1: O1-C2-O3-H17 177°; O1-C2-C4-N5 -156°; C2-C4-N5-O6 84°; C4-N5-O6-H19 -125° | 0.00
2: O1-C2-O3-H17 1°; O1-C2-C4-N5 -33°; C2-C4-N5-O6 -64°; C4-N5-O6-H19 -106° | 0.31
3: O1-C2-O3-H17 0°; O1-C2-C4-N5 -142°; C2-C4-N5-O6 72°; C4-N5-O6-H19 -125° | 1.80
4: O1-C2-O3-H17 -1°; O1-C2-C4-N5 -136°; C2-C4-N5-O6 -175°; C4-N5-O6-H19 -126° | 2.36

COC(=O)c1cncc(N(C)c2nnno2)c1C(C)(C)C

1: C1-O2-C3-O4 0°; O2-C3-C5-C6 60°; C8-C9-N10-C11 97°; C9-N10-C12-N13 176°; C9-C17-C18-C19 -26° | 0.00
2: C1-O2-C3-O4 0°; O2-C3-C5-C6 -60°; C8-C9-N10-C11 -92°; C9-N10-C12-N13 -170°; C9-C17-C18-C19 -100° | 0.05
3: C1-O2-C3-O4 0°; O2-C3-C5-C6 -62°; C8-C9-N10-C11 72°; C9-N10-C12-N13 174°; C9-C17-C18-C19 140° | 0.34
4: C1-O2-C3-O4 3°; O2-C3-C5-C6 -114°; C8-C9-N10-C11 -71°; C9-N10-C12-N13 -170°; C9-C17-C18-C19 -152° | 0.76
5: C1-O2-C3-O4 0°; O2-C3-C5-C6 -63°; C8-C9-N10-C11 71°; C9-N10-C12-N13 -10°; C9-C17-C18-C19 21° | 1.04